Computed conformers of c1ccc2c(c1)CNC[C@H]2CN1C[C@@H]2CCCC[C@@H]21 (isolated molecules, atoms numbered as in the SMILES, hydrogens last, ±0.004 eV)

| conformer | shape | energy above the lowest (eV) |
| --- | --- | --- |
| 1 | C9-C10-C11-N12 66°; C10-C11-N12-C13 87° | 0.000 |
| 2 | C9-C10-C11-N12 -59°; C10-C11-N12-C13 -177° | 0.001 |
| 3 | C9-C10-C11-N12 -154°; C10-C11-N12-C13 73° | 0.015 |
| 4 | C9-C10-C11-N12 -67°; C10-C11-N12-C13 -75° | 0.022 |
| 5 | C9-C10-C11-N12 -56°; C10-C11-N12-C13 90° | 0.048 |